Calculated electron affinities of radicals (gas phase, 298.15 K, ±0.5 kcal/mol):

radical	anion	electron affinity (kcal/mol)
COc1cccnc1C([NH])=O	COc1cccnc1C([NH-])=O	67.3
COc1cccnc1[O]	COc1cccnc1[O-]	59.0
[CH2]C(=O)Oc1ncccc1OC	[CH2-]C(=O)Oc1ncccc1OC	49.4